Bond dissociation enthalpies, computed (isolated molecules, 298.15 K, some bonds left out, ±0.5 kcal/mol)

COC(=O)c1nc(C=NO)cs1:

| bond | radicals formed | bond dissociation enthalpy (kcal/mol) |
| --- | --- | --- |
| C-O | [CH3] (methyl radical) + [O]C(=O)c1nc(C=NO)cs1 | 89.7 |
| C-O | C[O] (methoxy radical) + O=[C]c1nc(C=NO)cs1 | 100.2 |
| C-C | CO[C]=O + ON=Cc1cs[c]n1 | 103.9 |
| C-C | COC(=O)c1n[c]cs1 + [CH]=NO | 114.6 |
| N-O | COC(=O)c1nc(C=[N])cs1 + [OH] (hydroxyl radical) | 63.6 |
| C-H | [CH2]OC(=O)c1nc(C=NO)cs1 + [H] (hydrogen atom) | 99.5 |
| O-H | COC(=O)c1nc(C=N[O])cs1 + [H] (hydrogen atom) | 82.7 |
| C-H | COC(=O)c1nc(C=NO)[c]s1 + [H] (hydrogen atom) | 118.5 |

C#CCCC(O)(S)C#N:

| bond | radicals formed | bond dissociation enthalpy (kcal/mol) |
| --- | --- | --- |
| C-C | [C]#C + [CH2]CC(O)(S)C#N | 125.1 |
| C-C | C#C[CH2] + [CH2]C(O)(S)C#N | 81.2 |
| C-C | C#CC[CH2] + N#C[C](O)S | 78.0 |
| C-O | C#CCC[C](S)C#N + [OH] (hydroxyl radical) | 80.4 |
| C-S | C#CCC[C](O)C#N + [SH] (sulfanyl radical) | 60.0 |
| C-C | C#CCC[C](O)S + [C]#N | 107.0 |
| C-H | [C]#CCCC(O)(S)C#N + [H] (hydrogen atom) | 133.5 |
| C-H | C#C[CH]CC(O)(S)C#N + [H] (hydrogen atom) | 89.3 |
| C-H | C#CC[CH]C(O)(S)C#N + [H] (hydrogen atom) | 100.7 |
| O-H | C#CCCC([O])(S)C#N + [H] (hydrogen atom) | 104.4 |
| S-H | C#CCCC(O)([S])C#N + [H] (hydrogen atom) | 88.9 |

NC(=O)c1ccc(Cl)cn1:

| bond | radicals formed | bond dissociation enthalpy (kcal/mol) |
| --- | --- | --- |
| C-N | [NH2] (amino radical) + O=[C]c1ccc(Cl)cn1 | 105.2 |
| C-C | N[C]=O + Clc1cc[c]nc1 | 100.6 |
| C-Cl | NC(=O)c1cc[c]cn1 + [Cl] (chlorine atom) | 96.8 |
| N-H | [NH]C(=O)c1ccc(Cl)cn1 + [H] (hydrogen atom) | 116.6 |
| C-H | NC(=O)c1[c]cc(Cl)cn1 + [H] (hydrogen atom) | 115.7 |
| C-H | NC(=O)c1c[c]c(Cl)cn1 + [H] (hydrogen atom) | 114.1 |
| C-H | NC(=O)c1ccc(Cl)[c]n1 + [H] (hydrogen atom) | 109.5 |

C=CC1CCCC1S:

| bond | radicals formed | bond dissociation enthalpy (kcal/mol) |
| --- | --- | --- |
| C-C | [CH]=C (vinyl radical) + SC1[CH]CCC1 | 97.9 |
| C-S | C=CC1[CH]CCC1 + [SH] (sulfanyl radical) | 72.9 |
| C-H | [CH]=CC1CCCC1S + [H] (hydrogen atom) | 111.6 |
| C-H | C=[C]C1CCCC1S + [H] (hydrogen atom) | 108.1 |
| C-H | C=C[C]1CCCC1S + [H] (hydrogen atom) | 81.9 |
| C-H | C=CC1[CH]CCC1S + [H] (hydrogen atom) | 96.9 |
| C-H | C=CC1C[CH]CC1S + [H] (hydrogen atom) | 96.4 |
| C-H | C=CC1CC[CH]C1S + [H] (hydrogen atom) | 97.1 |
| C-H | C=CC1CCC[C]1S + [H] (hydrogen atom) | 90.6 |
| S-H | C=CC1CCCC1[S] + [H] (hydrogen atom) | 88.0 |

COc1coc(N(C)C)n1:

| bond | radicals formed | bond dissociation enthalpy (kcal/mol) |
| --- | --- | --- |
| C-O | [CH3] (methyl radical) + CN(C)c1nc([O])co1 | 53.4 |
| C-O | C[O] (methoxy radical) + CN(C)c1n[c]co1 | 107.2 |
| C-N | COc1co[c]n1 + C[N]C | 108.3 |
| C-N | C[N]c1nc(OC)co1 + [CH3] (methyl radical) | 65.1 |
| C-H | [CH2]Oc1coc(N(C)C)n1 + [H] (hydrogen atom) | 97.8 |
| C-H | COc1[c]oc(N(C)C)n1 + [H] (hydrogen atom) | 112.7 |
| C-H | [CH2]N(C)c1nc(OC)co1 + [H] (hydrogen atom) | 93.3 |

C#CCC1C=CC(OC)C=C1:

| bond | radicals formed | bond dissociation enthalpy (kcal/mol) |
| --- | --- | --- |
| C-C | [C]#C + [CH2]C1C=CC(OC)C=C1 | 126.2 |
| C-C | C#C[CH2] + COC1C=C[CH]C=C1 | 54.5 |
| C-O | C#CCC1C=C[CH]C=C1 + C[O] (methoxy radical) | 61.5 |
| C-O | C#CCC1C=CC([O])C=C1 + [CH3] (methyl radical) | 84.1 |
| C-H | [C]#CCC1C=CC(OC)C=C1 + [H] (hydrogen atom) | 133.3 |
| C-H | C#C[CH]C1C=CC(OC)C=C1 + [H] (hydrogen atom) | 89.7 |
| C-H | C#CC[C]1C=CC(OC)C=C1 + [H] (hydrogen atom) | 75.8 |
| C-H | C#CCC1[C]=CC(OC)C=C1 + [H] (hydrogen atom) | 109.5 |
| C-H | C#CCC1C=[C]C(OC)C=C1 + [H] (hydrogen atom) | 110.7 |
| C-H | C#CCC1C=C[C](OC)C=C1 + [H] (hydrogen atom) | 72.5 |
| C-H | C#CCC1C=CC(O[CH2])C=C1 + [H] (hydrogen atom) | 96.1 |

O=CN1CCC(F)CC1:

| bond | radicals formed | bond dissociation enthalpy (kcal/mol) |
| --- | --- | --- |
| C-N | [CH]=O (formyl radical) + FC1CC[N]CC1 | 94.7 |
| C-F | O=CN1CC[CH]CC1 + [F] (fluorine atom) | 115.0 |
| C-H | O=[C]N1CCC(F)CC1 + [H] (hydrogen atom) | 94.2 |
| C-H | O=CN1[CH]CC(F)CC1 + [H] (hydrogen atom) | 94.0 |
| C-H | O=CN1C[CH]C(F)CC1 + [H] (hydrogen atom) | 101.6 |
| C-H | O=CN1CC[C](F)CC1 + [H] (hydrogen atom) | 98.9 |

C=CCCC(CO)c1ccc(N)cc1:

| bond | radicals formed | bond dissociation enthalpy (kcal/mol) |
| --- | --- | --- |
| C-C | [CH]=C (vinyl radical) + [CH2]CC(CO)c1ccc(N)cc1 | 100.5 |
| C-C | [CH2]C=C (allyl radical) + [CH2]C(CO)c1ccc(N)cc1 | 74.9 |
| C-C | [CH2]CC=C + Nc1ccc([CH]CO)cc1 | 78.6 |
| C-C | C=CCC[CH]c1ccc(N)cc1 + [CH2]O | 75.2 |
| C-O | [CH2]C(CCC=C)c1ccc(N)cc1 + [OH] (hydroxyl radical) | 95.6 |
| C-C | C=CCC[CH]CO + Nc1cc[c]cc1 | 104.2 |
| C-N | C=CCCC(CO)c1cc[c]cc1 + [NH2] (amino radical) | 104.4 |
| C-H | [CH]=CCCC(CO)c1ccc(N)cc1 + [H] (hydrogen atom) | 110.8 |
| C-H | C=[C]CCC(CO)c1ccc(N)cc1 + [H] (hydrogen atom) | 107.6 |
| C-H | C=C[CH]CC(CO)c1ccc(N)cc1 + [H] (hydrogen atom) | 85.5 |
| C-H | C=CC[CH]C(CO)c1ccc(N)cc1 + [H] (hydrogen atom) | 99.2 |
| C-H | C=CCC[C](CO)c1ccc(N)cc1 + [H] (hydrogen atom) | 88.8 |
| C-H | C=CCCC([CH]O)c1ccc(N)cc1 + [H] (hydrogen atom) | 95.9 |
| O-H | C=CCCC(C[O])c1ccc(N)cc1 + [H] (hydrogen atom) | 105.6 |
| C-H | C=CCCC(CO)c1[c]cc(N)cc1 + [H] (hydrogen atom) | 112.7 |
| C-H | C=CCCC(CO)c1c[c]c(N)cc1 + [H] (hydrogen atom) | 113.2 |
| N-H | C=CCCC(CO)c1ccc([NH])cc1 + [H] (hydrogen atom) | 90.8 |